# Bond dissociation enthalpies (computed, isolated molecules, 298.15 K, ±0.6 kcal/mol)

## N#Cc1ccc2c(Br)c[nH]c2c1

bond: radicals formed; bond dissociation enthalpy (kcal/mol)
C-Br: N#Cc1ccc2[c]c[nH]c2c1 + [Br]; 87.5
N-H: N#Cc1ccc2c(c1)[N]C=C2Br + [H]; 90.6
C-H: N#Cc1c[c]c2c(Br)c[nH]c2c1 + [H]; 114.8
C-H: N#Cc1[c]cc2c(Br)c[nH]c2c1 + [H]; 115.0
C-H: N#Cc1[c]c2[nH]cc(Br)c2cc1 + [H]; 115.4
C-H: N#Cc1ccc2c(Br)[c][nH]c2c1 + [H]; 121.1
C-C: [C]#N + Brc1c[nH]c2c[c]ccc12; 134.7

## N#Cc1ccc2c(C(=O)O)c[nH]c2c1

N-H: N#Cc1ccc2c(c1)[N]C=C2C(=O)O + [H]; 96.7
C-O: N#Cc1ccc2c([C]=O)c[nH]c2c1 + [OH]; 109.4
O-H: N#Cc1ccc2c(C([O])=O)c[nH]c2c1 + [H]; 110.6
C-H: N#Cc1[c]cc2c(C(=O)O)c[nH]c2c1 + [H]; 114.8
C-H: N#Cc1c[c]c2c(C(=O)O)c[nH]c2c1 + [H]; 115.4
C-H: N#Cc1[c]c2[nH]cc(C(=O)O)c2cc1 + [H]; 115.5
C-C: N#Cc1ccc2[c]c[nH]c2c1 + O=[C]O; 116.4
C-H: N#Cc1ccc2c(C(=O)O)[c][nH]c2c1 + [H]; 120.7
C-C: [C]#N + O=C(O)c1c[nH]c2c[c]ccc12; 134.5

## N#Cc1ccc2c(C3CC3)c[nH]c2c1

N-H: N#Cc1ccc2c(c1)[N]C=C2C1CC1 + [H]; 89.3
C-H: N#Cc1ccc2c([C]3CC3)c[nH]c2c1 + [H]; 97.7
C-H: N#Cc1ccc2c(C3[CH]C3)c[nH]c2c1 + [H]; 109.1
C-H: N#Cc1c[c]c2c(C3CC3)c[nH]c2c1 + [H]; 113.2
C-H: N#Cc1[c]cc2c(C3CC3)c[nH]c2c1 + [H]; 114.7
C-H: N#Cc1[c]c2[nH]cc(C3CC3)c2cc1 + [H]; 115.1
C-H: N#Cc1ccc2c(C3CC3)[c][nH]c2c1 + [H]; 119.5
C-C: N#Cc1ccc2[c]c[nH]c2c1 + [CH]1CC1; 120.0
C-C: [C]#N + [c]1ccc2c(C3CC3)c[nH]c2c1; 135.4

## N#Cc1ccc2c(C=O)c[nH]c2c1

C-H: N#Cc1ccc2c([C]=O)c[nH]c2c1 + [H]; 90.3
N-H: N#Cc1ccc2c(c1)[N]C=C2C=O + [H]; 96.2
C-C: N#Cc1ccc2[c]c[nH]c2c1 + [CH]=O; 108.1
C-H: N#Cc1[c]cc2c(C=O)c[nH]c2c1 + [H]; 114.8
C-H: N#Cc1c[c]c2c(C=O)c[nH]c2c1 + [H]; 115.2
C-H: N#Cc1[c]c2[nH]cc(C=O)c2cc1 + [H]; 115.4
C-H: N#Cc1ccc2c(C=O)[c][nH]c2c1 + [H]; 119.8
C-C: [C]#N + O=Cc1c[nH]c2c[c]ccc12; 134.3

## N#Cc1ccc2c(CN)c[nH]c2c1

C-N: [CH2]c1c[nH]c2cc(C#N)ccc12 + [NH2]; 73.4
C-H: N#Cc1ccc2c([CH]N)c[nH]c2c1 + [H]; 83.9
N-H: N#Cc1ccc2c(c1)[N]C=C2CN + [H]; 92.1
N-H: N#Cc1ccc2c(C[NH])c[nH]c2c1 + [H]; 101.0
C-C: N#Cc1ccc2[c]c[nH]c2c1 + [CH2]N; 103.3
C-H: N#Cc1c[c]c2c(CN)c[nH]c2c1 + [H]; 113.6
C-H: N#Cc1[c]cc2c(CN)c[nH]c2c1 + [H]; 114.6
C-H: N#Cc1[c]c2[nH]cc(CN)c2cc1 + [H]; 115.1
C-H: N#Cc1ccc2c(CN)[c][nH]c2c1 + [H]; 119.4
C-C: [C]#N + NCc1c[nH]c2c[c]ccc12; 135.5

## N#Cc1ccc2c(CO)c[nH]c2c1

C-O: [CH2]c1c[nH]c2cc(C#N)ccc12 + [OH]; 81.7
C-H: N#Cc1ccc2c([CH]O)c[nH]c2c1 + [H]; 85.0
N-H: N#Cc1ccc2c(c1)[N]C=C2CO + [H]; 93.3
O-H: N#Cc1ccc2c(C[O])c[nH]c2c1 + [H]; 105.8
C-C: N#Cc1ccc2[c]c[nH]c2c1 + [CH2]O; 107.3
C-H: N#Cc1c[c]c2c(CO)c[nH]c2c1 + [H]; 114.4
C-H: N#Cc1[c]cc2c(CO)c[nH]c2c1 + [H]; 114.8
C-H: N#Cc1[c]c2[nH]cc(CO)c2cc1 + [H]; 115.2
C-H: N#Cc1ccc2c(CO)[c][nH]c2c1 + [H]; 119.5
C-C: [C]#N + OCc1c[nH]c2c[c]ccc12; 135.0

## N#Cc1ccc2c(Cc3ccccc3)c[nH]c2c1

C-H: N#Cc1ccc2c([CH]c3ccccc3)c[nH]c2c1 + [H]; 82.1
C-C: [CH2]c1c[nH]c2cc(C#N)ccc12 + [c]1ccccc1; 91.2
N-H: N#Cc1ccc2c(c1)[N]C=C2Cc1ccccc1 + [H]; 91.8
C-C: N#Cc1ccc2[c]c[nH]c2c1 + [CH2]c1ccccc1; 99.1
C-H: N#Cc1ccc2c(Cc3c[c]ccc3)c[nH]c2c1 + [H]; 112.6
C-H: N#Cc1ccc2c(Cc3[c]cccc3)c[nH]c2c1 + [H]; 112.6
C-H: N#Cc1ccc2c(Cc3cc[c]cc3)c[nH]c2c1 + [H]; 113.0
C-H: N#Cc1c[c]c2c(Cc3ccccc3)c[nH]c2c1 + [H]; 114.1
C-H: N#Cc1[c]cc2c(Cc3ccccc3)c[nH]c2c1 + [H]; 114.8
C-H: N#Cc1[c]c2[nH]cc(Cc3ccccc3)c2cc1 + [H]; 115.2
C-H: N#Cc1ccc2c(Cc3ccccc3)[c][nH]c2c1 + [H]; 119.5
C-C: [C]#N + [c]1ccc2c(Cc3ccccc3)c[nH]c2c1; 135.4

## N#Cc1ccc2c(Cl)c[nH]c2c1

N-H: N#Cc1ccc2c(c1)[N]C=C2Cl + [H]; 90.2
C-Cl: N#Cc1ccc2[c]c[nH]c2c1 + [Cl]; 101.7
C-H: N#Cc1c[c]c2c(Cl)c[nH]c2c1 + [H]; 114.8
C-H: N#Cc1[c]cc2c(Cl)c[nH]c2c1 + [H]; 115.0
C-H: N#Cc1[c]c2[nH]cc(Cl)c2cc1 + [H]; 115.5
C-H: N#Cc1ccc2c(Cl)[c][nH]c2c1 + [H]; 121.2
C-C: [C]#N + Clc1c[nH]c2c[c]ccc12; 134.7